Effects of one substituent, computed (isolated molecules, 298.15 K, ±0.02 eV):

**Bond dissociation enthalpy**

| substituent | molecule | product | bond dissociation enthalpy (eV) |
| --- | --- | --- | --- |
| 2-thienyl | CC#CCC(CO)c1cccs1 | CC#CC[CH]c1cccs1 + [CH2]O | 3.189 |
| 4-fluorophenyl | CC#CCC(CO)c1ccc(F)cc1 | CC#CC[CH]c1ccc(F)cc1 + [CH2]O | 3.290 |
| methylthio | CC#CCC(CO)SC | CC#CC[CH]SC + [CH2]O | 3.573 |
| silyl | CC#CCC([SiH3])CO | CC#CC[CH][SiH3] + [CH2]O | 3.639 |
| hydroxy | CC#CCC(O)CO | CC#CC[CH]O + [CH2]O | 3.737 |
| chloro | CC#CCC(Cl)CO | CC#CC[CH]Cl + [CH2]O | 3.796 |
| H | CC#CCCCO | [CH2]CC#CC + [CH2]O | 3.819 |
| cyanomethyl | CC#CCC(CO)CC#N | CC#CC[CH]CC#N + [CH2]O | 3.871 |

**Deprotonation enthalpy**

| substituent | molecule | product | deprotonation enthalpy (eV) |
| --- | --- | --- | --- |
| acetamido | CC(=O)NCC(C#N)CC=O | CC(=O)NCC(C#N)[CH-]C=O | 14.698 |
| chloro | N#CC(CCl)CC=O | N#CC([CH-]C=O)CCl | 14.831 |
| methoxycarbonyl | COC(=O)CC(C#N)CC=O | COC(=O)CC(C#N)[CH-]C=O | 14.995 |
| phenyl | N#CC(CC=O)Cc1ccccc1 | N#CC([CH-]C=O)Cc1ccccc1 | 15.042 |
| 4-methylphenyl | Cc1ccc(CC(C#N)CC=O)cc1 | Cc1ccc(CC(C#N)[CH-]C=O)cc1 | 15.071 |
| tert-butyl | CC(C)(C)CC(C#N)CC=O | CC(C)(C)CC(C#N)[CH-]C=O | 15.140 |
| H | CC(C#N)CC=O | CC(C#N)[CH-]C=O | 15.179 |

**Proton affinity**

| substituent | molecule | product | proton affinity (eV) |
| --- | --- | --- | --- |
| chloro | COC(=N)CCl | COC(=[NH2+])CCl | 9.439 |
| 4-cyanophenyl | COC(=N)Cc1ccc(C#N)cc1 | COC(=[NH2+])Cc1ccc(C#N)cc1 | 9.588 |
| 2-thienyl | COC(=N)Cc1cccs1 | COC(=[NH2+])Cc1cccs1 | 9.813 |
| dimethylamino | COC(=N)CN(C)C | COC(=[NH2+])CN(C)C | 9.945 |
| acetamido | COC(=N)CNC(C)=O | COC(=[NH2+])CNC(C)=O | 9.980 |
| trimethylsilyl | COC(=N)C[Si](C)(C)C | COC(=[NH2+])C[Si](C)(C)C | 10.038 |
| methoxymethyl | COCCC(=N)OC | COCCC(=[NH2+])OC | 10.048 |
| aminomethyl | COC(=N)CCN | COC(=[NH2+])CCN | 10.191 |